**Computed reaction thermochemistry (isolated molecules, 298.15 K, ±0.8 kcal/mol)**

reaction	reaction enthalpy (kcal/mol)	ΔG (kcal/mol)	log10 K
NC(=O)CC(O)=Cc1ccc(N)cc1 + O[N+](=O)[O-] = NC(=O)CC(O)=Cc1ccc(N)cc1[N+](=O)[O-] + O	-28.7	-27.0	19.8
NC(=O)CC(O)=Cc1ccc(N)cc1 + [H][H] = NC(=O)CC(O)Cc1ccc(N)cc1	-23.0	-14.2	10.4
NC(=O)CC(O)=Cc1ccc(N)cc1 + ClCl = NC(=O)CC(O)=Cc1ccc(N)c(Cl)c1 + Cl	-31.0	-30.2	22.1
NC(=O)CC(O)=Cc1ccc(N)cc1 + C = CCC(N)=O + Nc1ccc(C=CO)cc1	9.9	6.2	-4.5
NC(=O)CC(O)=Cc1ccc(N)cc1 + ClCl = NC(=O)C(Cl)C(O)=Cc1ccc(N)cc1 + Cl	-25.7	-24.9	18.3
NC(=O)CC(O)=Cc1ccc(N)cc1 + O = N + Nc1ccc(C=C(O)CC(=O)O)cc1	2.7	2.9	-2.1
NC(=O)CC(O)=Cc1ccc(N)cc1 + O = NC(=O)CC(O)C(O)c1ccc(N)cc1	-5.1	7.1	-5.2
NC(=O)CC(O)=Cc1ccc(N)cc1 + Cl = NC(=O)CC(O)(Cl)Cc1ccc(N)cc1	-14.8	-3.5	2.6
CCc1nc(N(C)C)cs1 + C = CC + Cc1nc(N(C)C)cs1	2.8	1.6	-1.1
CCc1nc(N(C)C)cs1 + O[N+](=O)[O-] = CCc1nc(N(C)C)c([N+](=O)[O-])s1 + O	-24.8	-23.3	17.0
CCc1nc(N(C)C)cs1 + ClCl = CN(C)c1csc(CCCl)n1 + Cl	-28.4	-28.0	20.5
CCc1nc(N(C)C)cs1 + ClCl = CC(Cl)c1nc(N(C)C)cs1 + Cl	-28.7	-27.8	20.4
CCc1nc(N(C)C)cs1 + ClCl = CCc1nc(N(C)C)c(Cl)s1 + Cl	-22.0	-21.5	15.8
NCC(=O)Nc1cccc(CN)c1 + ClCl = NCC(=O)Nc1cccc(C(N)Cl)c1 + Cl	-33.9	-32.7	24.0
NCC(=O)Nc1cccc(CN)c1 + C = CN + Cc1cccc(NC(=O)CN)c1	4.2	1.7	-1.2
NCC(=O)Nc1cccc(CN)c1 + C = CCN + NCc1cccc(NC=O)c1	10.9	8.7	-6.4
NCC(=O)Nc1cccc(CN)c1 + ClCl = NCc1cccc(NC(=O)C(N)Cl)c1 + Cl	-29.0	-28.4	20.8
NCC(=O)Nc1cccc(CN)c1 + O[N+](=O)[O-] = NCC(=O)Nc1cc(CN)cc([N+](=O)[O-])c1 + O	-31.0	-29.5	21.6
NCC(=O)Nc1cccc(CN)c1 + ClCl = NCC(=O)Nc1cccc(CN)c1Cl + Cl	-29.6	-28.6	21.0
NCC(=O)Nc1cccc(CN)c1 + O = NCC(=O)O + NCc1cccc(N)c1	4.3	2.1	-1.5
NCC(=O)Nc1cccc(CN)c1 + ClCl = NCC(=O)Nc1ccc(Cl)c(CN)c1 + Cl	-30.1	-29.1	21.3
C#Cc1ccccc1CN + O[N+](=O)[O-] = C#Cc1cccc([N+](=O)[O-])c1CN + O	-27.4	-25.7	18.9
C#Cc1ccccc1CN + O[N+](=O)[O-] = C#Cc1c(CN)cccc1[N+](=O)[O-] + O	-25.3	-23.9	17.5
C#Cc1ccccc1CN + ClCl = C#Cc1ccc(Cl)cc1CN + Cl	-29.3	-28.9	21.2
C#Cc1ccccc1CN + C = C#Cc1ccccc1C + CN	4.3	2.0	-1.5
C#Cc1ccccc1CN + ClCl = C#Cc1ccccc1C(N)Cl + Cl	-32.4	-31.9	23.3
C#Cc1ccccc1CN + ClCl = C#Cc1cccc(Cl)c1CN + Cl	-28.7	-28.3	20.7
C#Cc1ccccc1CN + C = C#C + Cc1ccccc1CN	9.4	9.2	-6.8
C#Cc1ccccc1CN + [H][H] = C=Cc1ccccc1CN	-38.9	-29.9	21.9
CSCC(=O)Nc1cccc(CO)c1 + C = CC(=O)Nc1cccc(CO)c1 + CSC	4.9	2.0	-1.4
CSCC(=O)Nc1cccc(CO)c1 + OO = CS(=O)CC(=O)Nc1cccc(CO)c1 + O	-53.8	-51.8	38.0
CSCC(=O)Nc1cccc(CO)c1 + C = CCSC + O=CNc1cccc(CO)c1	10.5	7.7	-5.7
CSCC(=O)Nc1cccc(CO)c1 + ClCl = CSC(Cl)C(=O)Nc1cccc(CO)c1 + Cl	-25.1	-24.2	17.7
CSCC(=O)Nc1cccc(CO)c1 + O[N+](=O)[O-] = CSCC(=O)Nc1cc(CO)cc([N+](=O)[O-])c1 + O	-30.2	-28.7	21.0
CSCC(=O)Nc1cccc(CO)c1 + ClCl = CSCC(=O)Nc1cccc(CO)c1Cl + Cl	-29.8	-28.5	20.9
CSCC(=O)Nc1cccc(CO)c1 + O = CSCC(=O)O + Nc1cccc(CO)c1	5.1	2.9	-2.1
CSCC(=O)Nc1cccc(CO)c1 + ClCl = CSCC(=O)Nc1cc(Cl)cc(CO)c1 + Cl	-29.3	-28.7	21.0
CC(C)(C)C(Cl)CCl + ClCl = CC(C)(C)C(Cl)(Cl)CCl + Cl	-25.0	-23.9	17.5
CC(C)(C)C(Cl)CCl + C = CC(C)(C)C + ClCCCl	2.6	2.0	-1.4
CC(C)(C)C(Cl)CCl + O = CC(C)(C)C(Cl)CO + Cl	3.2	3.9	-2.9
CC(C)(C)C(Cl)CCl = C=C(Cl)C(C)(C)C + Cl	11.9	1.5	-1.1
CC(C)(C)C(Cl)CCl + ClCl = CC(C)(CCl)C(Cl)CCl + Cl	-28.4	-27.6	20.2
CC(C)(C)C(Cl)CCl + O = CC(C)(C)C(O)CCl + Cl	2.0	2.6	-1.9
CC(C)(C)C(Cl)CCl + C = CC + CC(C)C(Cl)CCl	2.4	1.1	-0.8
CC(C)(C)C(Cl)CCl = CC(C)(C)C=CCl + Cl	13.7	2.8	-2.1